Effects of one substituent (computed, isolated molecules, 298.15 K, ±2 kJ/mol)

Addition of methanol to the carbonyl group with CO:

{"substituent": "benzyl", "molecule": "C[Si](C)(C)CC(=O)CC(O)Cc1ccccc1", "product": "COC(O)(CC(O)Cc1ccccc1)C[Si](C)(C)C", "reaction_enthalpy_kj_per_mol": -3.1}
{"substituent": "H", "molecule": "C[Si](C)(C)CC(=O)CCO", "product": "COC(O)(CCO)C[Si](C)(C)C", "reaction_enthalpy_kj_per_mol": -14.7}
{"substituent": "chloromethyl", "molecule": "C[Si](C)(C)CC(=O)CC(O)CCl", "product": "COC(O)(CC(O)CCl)C[Si](C)(C)C", "reaction_enthalpy_kj_per_mol": -15.2}
{"substituent": "vinyl", "molecule": "C=CC(O)CC(=O)C[Si](C)(C)C", "product": "C=CC(O)CC(O)(C[Si](C)(C)C)OC", "reaction_enthalpy_kj_per_mol": -16.6}
{"substituent": "trifluoromethyl", "molecule": "C[Si](C)(C)CC(=O)CC(O)C(F)(F)F", "product": "COC(O)(CC(O)C(F)(F)F)C[Si](C)(C)C", "reaction_enthalpy_kj_per_mol": -19.8}

Bond dissociation enthalpy:

{"substituent": "acetamido", "molecule": "C=CCNc1cccc(NC(C)=O)c1", "product": "C=CCNc1c[c]cc(NC(C)=O)c1 + [H]", "bond_dissociation_enthalpy_kj_per_mol": 471.1}
{"substituent": "chloro", "molecule": "C=CCNc1cccc(Cl)c1", "product": "C=CCNc1c[c]cc(Cl)c1 + [H]", "bond_dissociation_enthalpy_kj_per_mol": 471.1}
{"substituent": "formyl", "molecule": "C=CCNc1cccc(C=O)c1", "product": "C=CCNc1c[c]cc(C=O)c1 + [H]", "bond_dissociation_enthalpy_kj_per_mol": 471.7}
{"substituent": "ethynyl", "molecule": "C#Cc1cccc(NCC=C)c1", "product": "C#Cc1c[c]cc(NCC=C)c1 + [H]", "bond_dissociation_enthalpy_kj_per_mol": 471.3}
{"substituent": "methylthio", "molecule": "C=CCNc1cccc(SC)c1", "product": "C=CCNc1c[c]cc(SC)c1 + [H]", "bond_dissociation_enthalpy_kj_per_mol": 469.1}

{"substituent": "methoxycarbonyl", "molecule": "COC(=O)CC(O)CN", "product": "COC(=O)CC(O)[CH]N + [H]", "bond_dissociation_enthalpy_kj_per_mol": 386.1}
{"substituent": "benzyl", "molecule": "NCC(O)CCc1ccccc1", "product": "N[CH]C(O)CCc1ccccc1 + [H]", "bond_dissociation_enthalpy_kj_per_mol": 393.9}
{"substituent": "cyano", "molecule": "N#CCC(O)CN", "product": "N#CCC(O)[CH]N + [H]", "bond_dissociation_enthalpy_kj_per_mol": 394.9}
{"substituent": "amino", "molecule": "NCC(O)CN", "product": "N[CH]C(O)CN + [H]", "bond_dissociation_enthalpy_kj_per_mol": 385.2}
{"substituent": "phenyl", "molecule": "NCC(O)Cc1ccccc1", "product": "N[CH]C(O)Cc1ccccc1 + [H]", "bond_dissociation_enthalpy_kj_per_mol": 392.8}